Computed forces (±9 meV/Å), one bond to hydrogen stretched or pressed. Atoms in the order of the SMILES, hydrogens last

molecule	bond	relaxed length (Å)	length (Å)	force on H, away from its neighbour (meV/Å)	energy above the relaxed shape (meV)
NC(=O)[C@H]1C=C[C@@H](C(N)=O)C=C1	N1–H13	1.001	1.100	-3449	189